Calculated vibrations of COCOC(=N)C[N+](=O)[O-], C4H8N2O4 (isolated molecules, harmonic)

Vibrational wavenumbers, cm⁻¹: 29, 49, 70, 91, 128, 160, 198, 258, 329, 419, 447, 529, 550, 602, 687, 807, 891, 936, 955, 991, 993, 1023, 1122, 1130, 1186, 1216, 1220, 1254, 1314, 1316, 1394, 1413, 1449, 1467, 1485, 1501, 1519, 1524, 1614, 1726, 3023, 3043, 3099, 3109, 3146, 3161, 3192, 3522
Zero-point energy: 87.6 kcal/mol
Entropy at 298.15 K (vibrations below 60 cm^-1 counted as 60): 431.8 J/(mol K)
Rotational constants (GHz): 3.602, 0.569, 0.523